**Conformers of C[C@H](c1cccc(C(=O)O)c1)c1cnnc2conc12, calculated (isolated molecules, atoms numbered as in the SMILES, hydrogens last, machine-learned potential, ±0.004 eV)**

conformer,shape,ΔE (eV)
1,C1-C2-C3-C4 -54°; C6-C7-C8-O9 179°; C7-C8-O10-H28 -180°; C1-C2-C12-C13 -131°,0.000
2,C1-C2-C3-C4 -48°; C6-C7-C8-O9 0°; C7-C8-O10-H28 180°; C1-C2-C12-C13 -130°,0.004
3,C1-C2-C3-C4 -66°; C6-C7-C8-O9 0°; C7-C8-O10-H28 180°; C1-C2-C12-C13 14°,0.011
4,C1-C2-C3-C4 130°; C6-C7-C8-O9 0°; C7-C8-O10-H28 -180°; C1-C2-C12-C13 -132°,0.015
5,C1-C2-C3-C4 158°; C6-C7-C8-O9 -180°; C7-C8-O10-H28 180°; C1-C2-C12-C13 70°,0.055